Bond dissociation enthalpies of CP(C)N1CCN=N1, calculated (gas phase, 298.15 K, machine-learned potential, ±0.02 eV)

bond,radicals formed,bond dissociation enthalpy (eV)
C-H,[CH2]P(C)N1CCN=N1 + [H],4.295
C-H,CP(C)N1[CH]CN=N1 + [H],3.880
C-H,CP(C)N1C[CH]N=N1 + [H],3.519
C-P,[CH3] + C[P]N1CCN=N1,3.101
N-P,C[P]C + C1CN=N[N]1,3.073